**Bonds broken and formed (computed, gas phase, 298.15 K, bond dissociation enthalpies in kcal/mol, machine-learned potential, ±0.5 kcal/mol)**

CC(=O)OC(C)CCS + Cl -> SCCCl + CCOC(C)=O: ΔH 10.5 kcal/mol
  broken: C-C in CC(=O)OC(C)CCS 89.2, Cl-H in Cl 103.0
  formed: C-Cl in SCCCl 83.9, C-H in CCOC(C)=O 97.8

CC(=O)OCCC(C)N + O -> CC(=O)OCCC(C)O + N: ΔH 0.4 kcal/mol
  broken: C-N in CC(=O)OCCC(C)N 87.8, O-H in O 118.6
  formed: C-O in CC(=O)OCCC(C)O 98.8, N-H in N 107.2

CC(=O)OCCC(C)S + Cl -> CC(=O)Cl + CC(S)CCO: ΔH 14.0 kcal/mol
  broken: C-O in CC(=O)OCCC(C)S 100.1, Cl-H in Cl 103.0
  formed: C-Cl in CC(=O)Cl 84.2, O-H in CC(S)CCO 104.9

CC(Br)CCC#N + BrBr -> N#CCBr + CC(Br)CBr: ΔH 0.8 kcal/mol
  broken: C-C in CC(Br)CCC#N 81.6, Br-Br in BrBr 46.0
  formed: C-Br in N#CCBr 58.0, C-Br in CC(Br)CBr 68.8

CC(Br)CCC=O + Cl -> CCl + O=CCCCBr: ΔH 10.5 kcal/mol
  broken: C-C in CC(Br)CCC=O 90.2, Cl-H in Cl 103.0
  formed: C-Cl in CCl 83.6, C-H in O=CCCCBr 99.1